Calculated acidities (gas phase, 298.15 K, from a machine-learned potential, ±2 kJ/mol)

**CCOc1nnsc1S**

ion formed,atom,deprotonation enthalpy (kJ/mol)
CCOc1nnsc1[S-],S,1360.9

**O=C(O)c1cnc(O)cn1**

ion formed,atom,deprotonation enthalpy (kJ/mol)
O=C(O)c1cnc([O-])cn1,O,1352.3
O=C([O-])c1cnc(O)cn1,O,1419.1

**O=C(Cc1ccncc1)CC(O)S**

ion formed,atom,deprotonation enthalpy (kJ/mol)
O=C([CH-]c1ccncc1)CC(O)S,C,1372.5
O=C(Cc1ccncc1)CC(O)[S-],S,1386.8
O=C([CH-]C(O)S)Cc1ccncc1,C,1418.5
O=C(Cc1ccncc1)CC([O-])S,O,1433.3